**Computed conformers of C=C[C@]1(Br)[C@H](O)C[C@H](NC)N[C@@]1(N)C(F)(F)F (gas phase, atoms numbered as in the SMILES, hydrogens last, ±0.1 kcal/mol)**

| conformer | shape | relative energy (kcal/mol) |
| --- | --- | --- |
| 1 | C1-C2-C3-Br4 22°; C3-C5-O6-H22 -54°; C7-C8-N9-C10 -66°; N11-C12-N13-H31 -175°; N11-C12-C14-F15 81°; C2 on C3 axial; Br4 on C3 equatorial; O6 on C5 equatorial; N9 on C8 equatorial; N13 on C12 equatorial; C14 on C12 axial | 0.00 |
| 2 | C1-C2-C3-Br4 -2°; C3-C5-O6-H22 59°; C7-C8-N9-C10 161°; N11-C12-N13-H31 -176°; N11-C12-C14-F15 82°; C2 on C3 axial; Br4 on C3 equatorial; O6 on C5 equatorial; N9 on C8 equatorial; N13 on C12 equatorial; C14 on C12 axial | 0.11 |
| 3 | C1-C2-C3-Br4 -11°; C3-C5-O6-H22 58°; C7-C8-N9-C10 70°; N11-C12-N13-H31 -56°; N11-C12-C14-F15 -46°; C2 on C3 axial; Br4 on C3 equatorial; O6 on C5 equatorial; N9 on C8 equatorial; N13 on C12 equatorial; C14 on C12 axial | 1.05 |
| 4 | C1-C2-C3-Br4 30°; C3-C5-O6-H22 -53°; C7-C8-N9-C10 -46°; N11-C12-N13-H31 -178°; N11-C12-C14-F15 -43°; C2 on C3 axial; Br4 on C3 equatorial; O6 on C5 equatorial; N9 on C8 equatorial; N13 on C12 equatorial; C14 on C12 axial | 2.04 |
| 5 | C1-C2-C3-Br4 -157°; C3-C5-O6-H22 -71°; C7-C8-N9-C10 -67°; N11-C12-N13-H31 -62°; N11-C12-C14-F15 82°; C2 on C3 axial; Br4 on C3 equatorial; O6 on C5 equatorial; N9 on C8 equatorial; N13 on C12 equatorial; C14 on C12 axial | 2.73 |